## Binding of pairs of molecules (computed, gas phase, best geometry found, against the relaxed molecules far apart, from a machine-learned potential, ±0.1 kcal/mol)

pair                                                         interaction energy (kcal/mol)  closest contact
ethane, CC with chlorine, ClCl                               -1.4                           H···Cl 2.86 Å
C1=CCC1 with dimethyl sulfide, CSC                           -2.4                           C···H 2.88 Å
C#CC(C)=S with furan, c1ccoc1                                -3.4                           H···C 2.83 Å
dimethyl sulfide, CSC with cyclopentadiene, C1=CCC=C1        -3.7                           H···H 2.52 Å
CC1C=CC=C1 with acetone, CC(C)=O                             -4.4                           H···O 2.63 Å
O=NCCCl with toluene, Cc1ccccc1                              -5.2                           H···H 2.68 Å
Fc1cnc[nH]1 with chlorobenzene, Clc1ccccc1                   -5.4                           H···C 2.54 Å
methanol, CO with acetone, CC(C)=O                           -6.9                           H···O 1.90 Å
tetramethylammonium, C[N+](C)(C)C with hydrogen fluoride, F  -7.6                           H···F 2.39 Å
trimethylamine, CN(C)C with glyoxal, O=CC=O                  -8.6                           N···C 2.62 Å
acetamide, CC(N)=O with ethylene oxide, C1CO1                -8.8                           H···O 1.91 Å
CC(C)(O)O with pyridine, c1ccncc1                            -9.2                           H···N 1.90 Å